## Calculated enthalpies of homolysis (gas phase, 298.15 K, ±0.4 kcal/mol)

### CC(=O)CC(C)C=O

bond: radicals formed, enthalpy of homolysis (kcal/mol)
C-C: [CH2]C(C)=O + C[CH]C=O, 74.6
C-C: CC(=O)C[CH]C=O + [CH3] (methyl radical), 81.2
C-C: C[CH]CC(C)=O + [CH]=O (formyl radical), 83.5
C-C: C[C]=O (acetyl radical) + [CH2]C(C)C=O, 85.1
C-C: [CH3] (methyl radical) + CC(C=O)C[C]=O, 85.8
C-H: C[C](C=O)CC(C)=O + [H] (hydrogen atom), 86.7
C-H: CC(=O)CC(C)[C]=O + [H] (hydrogen atom), 90.2
C-H: CC(=O)[CH]C(C)C=O + [H] (hydrogen atom), 92.9
C-H: [CH2]C(=O)CC(C)C=O + [H] (hydrogen atom), 96.8
C-H: [CH2]C(C=O)CC(C)=O + [H] (hydrogen atom), 101.6

### CC(=O)OCCS

C-S: [CH2]COC(C)=O + [SH] (sulfanyl radical), 75.7
C-C: [CH2]OC(C)=O + [CH2]S, 83.5
S-H: CC(=O)OCC[S] + [H] (hydrogen atom), 87.4
C-O: CC([O])=O + [CH2]CS, 88.3
C-H: CC(=O)OC[CH]S + [H] (hydrogen atom), 92.9
C-C: [CH3] (methyl radical) + O=[C]OCCS, 94.7
C-H: CC(=O)O[CH]CS + [H] (hydrogen atom), 97.1
C-H: [CH2]C(=O)OCCS + [H] (hydrogen atom), 98.5
C-O: C[C]=O (acetyl radical) + [O]CCS, 99.9

### OCCC(F)Cl

C-Cl: OCC[CH]F + [Cl] (chlorine atom), 86.4
C-C: [CH2]O + [CH2]C(F)Cl, 88.2
C-C: [CH2]CO + F[CH]Cl, 93.1
C-O: [OH] (hydroxyl radical) + [CH2]CC(F)Cl, 94.8
C-H: O[CH]CC(F)Cl + [H] (hydrogen atom), 95.2
C-H: OCC[C](F)Cl + [H] (hydrogen atom), 98.9
C-H: OC[CH]C(F)Cl + [H] (hydrogen atom), 101.0
O-H: [O]CCC(F)Cl + [H] (hydrogen atom), 105.7
C-F: OCC[CH]Cl + [F] (fluorine atom), 112.6